Bonds broken and formed, computed (isolated molecules, 298.15 K, bond dissociation enthalpies in kJ/mol, ±2 kJ/mol)

CC(C)(C)c1ncc([N+](=O)[O-])cn1 + hydrogen, [H][H] → isobutane, CC(C)C + O=[N+]([O-])c1cncnc1
Broken: C-C in CC(C)(C)c1ncc([N+](=O)[O-])cn1 421, H-H in hydrogen, [H][H] 435
Formed: C-H in isobutane, CC(C)C 405, C-H in O=[N+]([O-])c1cncnc1 461
ΔH = 856 - 866 = -10 kJ/mol

CC(C)n1ccc(CB(O)O)c1 + hydrogen, [H][H] → CCn1ccc(CB(O)O)c1 + methane, C
Broken: C-C in CC(C)n1ccc(CB(O)O)c1 346, H-H in hydrogen, [H][H] 435
Formed: C-H in CCn1ccc(CB(O)O)c1 376, C-H in methane, C 438
ΔH = 781 - 814 = -33 kJ/mol

C=COC(C=Cc1ccncc1)OC(F)(F)F + ammonia, N → Nc1ccncc1 + C=COC(C=C)OC(F)(F)F
Broken: C-C in C=COC(C=Cc1ccncc1)OC(F)(F)F 488, N-H in ammonia, N 449
Formed: C-N in Nc1ccncc1 443, C-H in C=COC(C=C)OC(F)(F)F 469
ΔH = 937 - 912 = 25 kJ/mol

O=C(O)c1cnc(-c2ccccc2)nc1 + hydrogen, [H][H] → benzene, c1ccccc1 + O=C(O)c1cncnc1
Broken: C-C in O=C(O)c1cnc(-c2ccccc2)nc1 497, H-H in hydrogen, [H][H] 435
Formed: C-H in benzene, c1ccccc1 471, C-H in O=C(O)c1cncnc1 457
ΔH = 932 - 928 = 4 kJ/mol